**Calculated electron affinities of radicals (isolated molecules, 298.15 K, machine-learned potential, ±2 kJ/mol)**

radical	anion	electron affinity (kJ/mol)
[CH2]C(=O)Nc1cocc1O	[CH2-]C(=O)Nc1cocc1O	232.0
CC(=O)[N]c1cocc1O	CC(=O)[N-]c1cocc1O	282.6
CC(=O)Nc1cocc1[O]	CC(=O)Nc1cocc1[O-]	209.2
[CH2]C(=O)Nc1cocc1S	[CH2-]C(=O)Nc1cocc1S	183.0
CC(=O)[N]c1cocc1S	CC(=O)[N-]c1cocc1S	272.9
CC(=O)Nc1cocc1[S]	CC(=O)Nc1cocc1[S-]	249.2
[CH2]C(=O)Nc1cocc1[N+](=O)[O-]	[CH2-]C(=O)Nc1cocc1[N+](=O)[O-]	207.7
CC(=O)[N]c1cocc1[N+](=O)[O-]	CC(=O)[N-]c1cocc1[N+](=O)[O-]	304.7
[CH2]C(=O)Oc1cocc1C	[CH2-]C(=O)Oc1cocc1C	204.0
[CH2]C(=O)Oc1cocc1C#N	[CH2-]C(=O)Oc1cocc1C#N	241.2
[CH2]C(=O)Oc1cocc1C(=O)O	[CH2-]C(=O)Oc1cocc1C(=O)O	282.3
CC(=O)Oc1cocc1C([O])=O	CC(=O)Oc1cocc1C(=O)[O-]	370.3
[CH2]C(=O)Oc1cocc1C(C)(C)C	[CH2-]C(=O)Oc1cocc1C(C)(C)C	211.6
[CH2]C(=O)Oc1cocc1C(C)=O	[CH2-]C(=O)Oc1cocc1C(C)=O	237.5
[CH2]C(=O)c1cocc1OC(C)=O	[CH2-]C(=O)c1cocc1OC(C)=O	213.0
[CH2]C(=O)Oc1cocc1C(C)C	[CH2-]C(=O)Oc1cocc1C(C)C	209.6
[CH2]C(=O)Oc1cocc1C(N)=O	[CH2-]C(=O)Oc1cocc1C(N)=O	252.3
CC(=O)Oc1cocc1C([NH])=O	CC(=O)Oc1cocc1C([NH-])=O	311.3
[CH2]C(=O)Oc1cocc1C=O	[CH2-]C(=O)Oc1cocc1C=O	237.9
[CH2]C(=O)Oc1cocc1CN	[CH2-]C(=O)Oc1cocc1CN	220.3